Enthalpies of isomers, computed (isolated molecules, 298.15 K)

C9H13ClN4 (±0.2 kcal/mol):

isomer	enthalpy above the lowest of these (kcal/mol)
C#CC[C@H](C[C@@H](C)CCl)n1ncnn1	0.0
C#CC[C@H](C[C@H](C)CCl)n1ncnn1	1.5

C9H17NO (±0.2 kcal/mol):

isomer	enthalpy above the lowest of these (kcal/mol)
C1CNC[C@H]2CCOC[C@H]2C1	0.0
C1CNC[C@H]2CCOC[C@@H]2C1	0.5

C9H14N2O2S (±0.2 kcal/mol):

isomer	enthalpy above the lowest of these (kcal/mol)
CCN1C[C@H](C#N)[C@](O)(S)[C@H]1C(C)=O	0.0
CCN1C[C@H](C#N)[C@@](O)(S)[C@H]1C(C)=O	1.0
CCN1C[C@H](C#N)[C@@](O)(S)[C@@H]1C(C)=O	1.3
CCN1C[C@H](C#N)[C@](O)(S)[C@@H]1C(C)=O	1.5

C4H7BrO3S (±0.19 kcal/mol):

isomer	enthalpy above the lowest of these (kcal/mol)
C[S@](=O)C[C@H](Br)C(=O)O	0.0
C[S@](=O)C[C@@H](Br)C(=O)O	0.2

C11H12ClNO (±0.6 kcal/mol):

isomer	enthalpy above the lowest of these (kcal/mol)
NC(=O)[C@H]1CC[C@@H]1c1ccc(Cl)cc1	0.0
CC(=O)C[N@]1C[C@H]1c1ccc(Cl)cc1	28.4

C9H16O2S (±0.2 kcal/mol):

isomer	enthalpy above the lowest of these (kcal/mol)
CO[C@H]1CC[C@H]2SCCC[C@@H]2O1	0.0
CO[C@H]1CC[C@@H]2SCCC[C@H]2O1	1.1
CO[C@H]1CC[C@H]2SCCC[C@H]2O1	3.5
CO[C@H]1CC[C@@H]2SCCC[C@@H]2O1	5.2

C16H19FN4O2 (±1 kcal/mol):

isomer	enthalpy above the lowest of these (kcal/mol)
CCCC(=O)c1nnc2c(C(C)(C)C)c(F)c(C(N)=O)cc2n1	0.0
CC(C)[C@H](CN)Cc1ccc(C(=O)Oc2cccnn2)nc1F	7.3

C9H14N3OP (±0.6 kcal/mol):

isomer	enthalpy above the lowest of these (kcal/mol)
CP(C)NC(=O)Nc1ccc(N)cc1	0.0
NNC[P@](CC(N)=O)c1ccccc1	43.9
C#CC[C@](CO)(c1nc[nH]n1)P(C)C	75.3